Vibrations of CCC(C)(C)c1nccn1[C@H](O)[C@H](OC)c1cc(C)c(F)nn1, C16H23FN4O2 (computed, gas phase, harmonic):

Vibrational wavenumbers, cm⁻¹: 18, 27, 37, 49, 62, 75, 91, 104, 122, 131, 147, 156, 158, 173, 203, 210, 217, 231, 235, 255, 275, 289, 292, 308, 329, 354, 374, 378, 393, 410, 439, 478, 496, 515, 530, 553, 576, 599, 620, 655, 661, 736, 747, 759, 777, 785, 796, 833, 860, 876, 920, 925, 943, 960, 985, 1008, 1011, 1023, 1026, 1059, 1069, 1071, 1090, 1095, 1117, 1139, 1160, 1167, 1172, 1179, 1187, 1210, 1216, 1240, 1244, 1255, 1274, 1289, 1305, 1311, 1339, 1357, 1363, 1367, 1401, 1410, 1417, 1420, 1423, 1429, 1444, 1454, 1460, 1480, 1483, 1488, 1489, 1496, 1501, 1502, 1504, 1506, 1510, 1514, 1515, 1534, 1565, 1604, 1654, 3014, 3028, 3032, 3042, 3045, 3051, 3051, 3078, 3079, 3105, 3110, 3116, 3122, 3122, 3127, 3130, 3144, 3149, 3154, 3182, 3256, 3281, 3825
Zero-point energy: 240.1 kcal/mol
Entropy at 298.15 K (vibrations below 60 cm^-1 counted as 60): 676.4 J/(mol K)
Rotational constants (GHz): 0.504, 0.146, 0.137